## Enthalpies of homolysis, calculated (isolated molecules, 298.15 K, from a machine-learned potential, ±0.02 eV)

### CC1CCCCC(C=O)C1

bond: radicals formed | enthalpy of homolysis (eV)
C-H: [CH2]C1CCCCC(C=O)C1 + hydrogen atom ([H]) | 4.417
C-H: CC1C[CH]CCC(C=O)C1 + hydrogen atom ([H]) | 4.198
C-H: CC1[CH]C(C=O)CCCC1 + hydrogen atom ([H]) | 4.193
C-H: CC1[CH]CCCC(C=O)C1 + hydrogen atom ([H]) | 4.184
C-H: CC1CC[CH]CC(C=O)C1 + hydrogen atom ([H]) | 4.180
C-H: CC1CCC[CH]C(C=O)C1 + hydrogen atom ([H]) | 4.168
C-H: C[C]1CCCCC(C=O)C1 + hydrogen atom ([H]) | 4.107
C-H: CC1CCCCC([C]=O)C1 + hydrogen atom ([H]) | 3.862
C-C: methyl radical ([CH3]) + O=CC1C[CH]CCCC1 | 3.728
C-H: CC1CCCC[C](C=O)C1 + hydrogen atom ([H]) | 3.634
C-C: CC1C[CH]CCCC1 + formyl radical ([CH]=O) | 3.470

### CC1CCCCC2OC12

C-H: [CH2]C1CCCCC2OC12 + hydrogen atom ([H]) | 4.425
C-H: CC1CCCCC2O[C]12 + hydrogen atom ([H]) | 4.351
C-H: CC1CCCC[C]2OC21 + hydrogen atom ([H]) | 4.347
C-H: CC1CC[CH]CC2OC12 + hydrogen atom ([H]) | 4.269
C-H: CC1[CH]CCCC2OC12 + hydrogen atom ([H]) | 4.268
C-H: CC1C[CH]CCC2OC12 + hydrogen atom ([H]) | 4.260
C-H: CC1CCC[CH]C2OC12 + hydrogen atom ([H]) | 4.138
C-H: C[C]1CCCCC2OC12 + hydrogen atom ([H]) | 4.055
C-C: methyl radical ([CH3]) + [CH]1CCCCC2OC12 | 3.668

### CC1CCCCCC1

C-H: [CH2]C1CCCCCC1 + hydrogen atom ([H]) | 4.401
C-H: CC1[CH]CCCCC1 + hydrogen atom ([H]) | 4.178
C-H: CC1C[CH]CCCC1 + hydrogen atom ([H]) | 4.154
C-H: CC1CC[CH]CCC1 + hydrogen atom ([H]) | 4.147
C-H: C[C]1CCCCCC1 + hydrogen atom ([H]) | 4.089
C-C: methyl radical ([CH3]) + [CH]1CCCCCC1 | 3.718

### CC1CCCCCC1C(=O)Nc1cnnc2ccccc12

C-H: CC1CCCCCC1C(=O)Nc1cnnc2[c]cccc12 + hydrogen atom ([H]) | 5.011
C-H: CC1CCCCCC1C(=O)Nc1cnnc2c[c]ccc12 + hydrogen atom ([H]) | 4.909
C-H: CC1CCCCCC1C(=O)Nc1cnnc2cc[c]cc12 + hydrogen atom ([H]) | 4.903
C-H: CC1CCCCCC1C(=O)Nc1[c]nnc2ccccc12 + hydrogen atom ([H]) | 4.801
C-H: CC1CCCCCC1C(=O)Nc1cnnc2ccc[c]c12 + hydrogen atom ([H]) | 4.789
C-N: CC1CCCCCC1C([NH])=O + [c]1cnnc2ccccc12 | 4.719
C-H: [CH2]C1CCCCCC1C(=O)Nc1cnnc2ccccc12 + hydrogen atom ([H]) | 4.418
C-H: CC1CC[CH]CCC1C(=O)Nc1cnnc2ccccc12 + hydrogen atom ([H]) | 4.242
C-H: CC1C[CH]CCCC1C(=O)Nc1cnnc2ccccc12 + hydrogen atom ([H]) | 4.235
C-H: CC1CCC[CH]CC1C(=O)Nc1cnnc2ccccc12 + hydrogen atom ([H]) | 4.205
C-H: CC1[CH]CCCCC1C(=O)Nc1cnnc2ccccc12 + hydrogen atom ([H]) | 4.183
C-H: CC1CCCC[CH]C1C(=O)Nc1cnnc2ccccc12 + hydrogen atom ([H]) | 4.158
N-H: CC1CCCCCC1C(=O)[N]c1cnnc2ccccc12 + hydrogen atom ([H]) | 4.131
C-H: C[C]1CCCCCC1C(=O)Nc1cnnc2ccccc12 + hydrogen atom ([H]) | 4.068
C-H: CC1CCCCC[C]1C(=O)Nc1cnnc2ccccc12 + hydrogen atom ([H]) | 3.818
C-C: methyl radical ([CH3]) + O=C(Nc1cnnc2ccccc12)C1[CH]CCCCC1 | 3.782
C-C: CC1[CH]CCCCC1 + O=[C]Nc1cnnc2ccccc12 | 3.730
C-N: CC1CCCCCC1[C]=O + [NH]c1cnnc2ccccc12 | 3.542